# Computed enthalpies of isomers (isolated molecules, 298.15 K, from a machine-learned potential, ±0.02 eV)

## C9H21N

isomer,enthalpy above the lowest of these (eV)
CC(C)CCCCN(C)C,0.658
C[C@H](CC(C)(C)C)N(C)C,0.566
CC(C)C[C@H](N)C(C)(C)C,0.000

## C6H13BO4

isomer,enthalpy above the lowest of these (eV)
COC[C@H](CC=O)CB(O)O,1.566
C=CC[C@H](O)[C@@H](O)CB(O)O,1.268
CC[C@H](C)OC(=O)CB(O)O,0.000